Computed conformers (gas phase, atoms numbered as in the SMILES, hydrogens last, ±0.4 kJ/mol):

FC(F)(F)C/C=C/Br:

conformer: shape, ΔE (kJ/mol)
1: F1-C2-C5-C6 58°; C2-C5-C6-C7 119°, 0.00
2: F1-C2-C5-C6 -61°; C2-C5-C6-C7 0°, 6.08

FC(F)(F)C/C=C\Br:

1: F1-C2-C5-C6 -58°; C2-C5-C6-C7 -120°, 0.00
2: F1-C2-C5-C6 61°; C2-C5-C6-C7 0°, 28.49

CC(C)c1cccnc1O:

1: C1-C2-C4-C5 117°; N8-C9-O10-H21 0°, 0.00
2: C1-C2-C4-C5 62°; N8-C9-O10-H21 0°, 0.62
3: C1-C2-C4-C5 103°; N8-C9-O10-H21 178°, 22.06